Conformers of O[C@H]1C[C@@H]1/C=C\Br (computed, gas phase, atoms numbered as in the SMILES, hydrogens last, machine-learned potential, ±0.4 kJ/mol)

conformer,shape,relative energy (kJ/mol)
1,H8-O1-C2-C3 73°; C3-C4-C5-C6 142°,0.00
2,H8-O1-C2-C3 -146°; C3-C4-C5-C6 -143°,1.99
3,H8-O1-C2-C3 73°; C3-C4-C5-C6 75°,6.62
4,H8-O1-C2-C3 77°; C3-C4-C5-C6 -142°,7.65
5,H8-O1-C2-C3 -152°; C3-C4-C5-C6 -37°,9.17